Calculated enthalpies of isomers of C8H14ClNO2 (gas phase, 298.15 K, machine-learned potential, ±0.9 kJ/mol)

isomer,relative enthalpy (kJ/mol)
CC(C)(C)[C@H]1CC[C@@]1(Cl)[N+](=O)[O-],0.0
CC(C)(C)[C@H]1CC[C@]1(Cl)[N+](=O)[O-],4.6